**Isomers, calculated (isolated molecules, 298.15 K)**

C11H16N4O2 (±0.3 kcal/mol)

isomer                                         relative enthalpy (kcal/mol)
O[C@@H](c1ccnnn1)[C@@H]1C[C@H]2COCC[C@@H]2N1   4.7
O[C@@H](c1ccnnn1)[C@@H]1C[C@@H]2COCC[C@@H]2N1  0.9
O[C@@H](c1ccnnn1)[C@@H]1C[C@H]2COCC[C@H]2N1    0.7
O[C@@H](c1ccnnn1)[C@H]1C[C@@H]2COCC[C@@H]2N1   0.0

C11H11N3O (±0.2 kcal/mol)

isomer                      relative enthalpy (kcal/mol)
N#Cc1ccc(/C=N\C(=O)CCN)cc1  2.5
N#Cc1ccc(/C=N/C(=O)CCN)cc1  0.0

C10H15FN2O4S2 (±0.3 kcal/mol)

isomer                                           relative enthalpy (kcal/mol)
CO[C@@](C)(O[C@H]1CC[C@H]1F)S(=O)(=O)Nc1nccs1    2.4
CO[C@@](C)(O[C@@H]1CC[C@@H]1F)S(=O)(=O)Nc1nccs1  1.9
CO[C@@](C)(O[C@@H]1CC[C@H]1F)S(=O)(=O)Nc1nccs1   0.3
CO[C@@](C)(O[C@H]1CC[C@@H]1F)S(=O)(=O)Nc1nccs1   0.0

C10H12O2S (±0.2 kcal/mol)

isomer                          relative enthalpy (kcal/mol)
CC(=O)O[C@@H]1CC[C@@H]1c1cccs1  0.1
CC(=O)O[C@@H]1CC[C@H]1c1cccs1   0.0

C17H14ClF2NO2 (±0.3 kcal/mol)

isomer                                                   relative enthalpy (kcal/mol)
C#C[C@@]1([C@@H](c2cc(Cl)cc(C#N)c2)C(F)F)OCCC[C@H]1C=O   4.8
C#C[C@@]1([C@H](c2cc(Cl)cc(C#N)c2)C(F)F)OCCC[C@@H]1C=O   3.2
C#C[C@@]1([C@@H](c2cc(Cl)cc(C#N)c2)C(F)F)OCCC[C@@H]1C=O  2.3
C#C[C@@]1([C@H](c2cc(Cl)cc(C#N)c2)C(F)F)OCCC[C@H]1C=O    0.0

C8H14O4S (±0.6 kcal/mol)

isomer                                relative enthalpy (kcal/mol)
CC(=O)CC[C@@H](CC=O)S(C)(=O)=O        25.4
CO[C@@H]1[C@@H](CO)CC[C@@]1(S)C(=O)O  17.3
CS(=O)(=O)[C@@H]1CCCC[C@H]1C(=O)O     0.6
CS(=O)(=O)[C@H]1CC[C@H](C(=O)O)CC1    0.0

C12H21N5O3Si (±0.9 kcal/mol)

isomer                                             relative enthalpy (kcal/mol)
CC(=O)NC[Si@@](C)(C/N=N/[C@H]1CCOCN1)c1cnco1       48.2
C[Si](C)(C)[C@@]1(C=O)COCC[C@H]1NC(=O)Nc1nc[nH]n1  0.0

C11H11ClO (±0.6 kcal/mol)

isomer                           relative enthalpy (kcal/mol)
Cl/C=C\[C@@H]1C[C@@H]1Oc1ccccc1  28.1
OCC1=C[C@@H](c2ccc(Cl)cc2)C1     23.3
CC#CC[C@@H](O)c1ccc(Cl)cc1       22.1
C=C(/C=C/c1ccc(Cl)cc1)OC         14.2
O=C(/C=C/CCl)Cc1ccccc1           0.0